**Geometry and vibrations, calculated (isolated molecules, Å, at the energy minimum)**

COC(=O)/C=C(/O)CC(C)C, C8H14O3:

Harmonic vibrations (cm^-1): 41, 51, 76, 113, 157, 164, 188, 234, 235, 250, 301, 326, 362, 379, 412, 436, 506, 529, 640, 754, 762, 834, 846, 894, 900, 935, 968, 980, 983, 1073, 1119, 1156, 1185, 1189, 1200, 1222, 1223, 1256, 1318, 1342, 1375, 1380, 1407, 1424, 1446, 1477, 1488, 1494, 1496, 1500, 1510, 1510, 1515, 1691, 1764, 3026, 3029, 3047, 3060, 3063, 3098, 3105, 3114, 3115, 3128, 3143, 3176, 3180, 3801
Zero-point energy: 562.9 kJ/mol
Entropy at 298.15 K (vibrations below 60 cm^-1 counted as 60): 465.2 J/(mol K)
Rotational constants (GHz): 1.693, 0.630, 0.506

25
COC(=O)/C=C(/O)CC(C)C C8H14O3
C -0.5889 1.2622 0.5525
H -2.0558 0.5234 1.8742
O -0.4012 2.4209 1.2299
C -1.7377 -0.9141 0.2834
H 1.7364 -0.2694 -2.4632
C -1.4723 0.3400 0.9817
H -2.2597 -3.5077 0.3101
C -3.0960 -2.8143 0.2690
O -2.7494 -1.5742 0.8883
H -0.2634 0.7013 -1.4581
H 0.5581 2.1887 -0.9410
C 2.3412 0.2235 -1.7026
H 1.2625 -0.6355 -0.0724
C 2.4386 0.9904 0.6842
H 3.3346 0.3925 0.8510
C 1.5707 0.3602 -0.3971
H 2.6317 1.2058 -2.0813
H 1.9079 1.0744 1.6318
H -3.9373 -3.1965 0.8356
H 3.2498 -0.3605 -1.5579
H 2.7524 1.9935 0.3886
H -0.9675 2.4286 2.0078
H -3.3728 -2.6564 -0.7700
O -1.1724 -1.3478 -0.6953
C 0.2908 1.1711 -0.6491

COC(=O)/C=C(\O)CC(C)C, C8H14O3:

Harmonic vibrations (cm^-1): 36, 53, 88, 107, 146, 172, 198, 228, 248, 257, 282, 348, 374, 393, 415, 430, 568, 687, 756, 772, 813, 846, 883, 895, 932, 940, 972, 981, 982, 1068, 1128, 1155, 1179, 1186, 1203, 1223, 1254, 1286, 1318, 1377, 1382, 1409, 1424, 1433, 1451, 1476, 1491, 1494, 1497, 1501, 1509, 1512, 1515, 1685, 1709, 3026, 3028, 3038, 3052, 3067, 3092, 3098, 3106, 3113, 3117, 3150, 3182, 3244, 3380
Zero-point energy: 564.4 kJ/mol
Entropy at 298.15 K (vibrations below 60 cm^-1 counted as 60): 460.4 J/(mol K)
Rotational constants (GHz): 2.906, 0.455, 0.434

25
COC(=O)/C=C(\O)CC(C)C C8H14O3
H -3.3996 -2.2723 -0.8850
H 0.5150 -1.7536 0.8576
H -0.3893 -3.2463 1.1154
H -0.9047 -1.7550 1.9042
C 3.2771 3.3784 0.3975
C -1.3821 -1.8474 -0.2021
O 0.3543 -0.0773 -1.7938
H 4.0512 2.6207 0.3147
H -2.6775 -3.5573 0.0854
C -0.2286 0.3438 -0.6716
O 2.2524 1.5973 -1.1952
H -2.1943 -0.1428 -1.2381
H -0.1833 1.5876 1.0398
H -0.9227 -2.2504 -1.1070
C -0.4843 -2.1687 0.9849
H -1.9784 0.1100 0.4963
C 0.3210 1.2810 0.1393
C -1.5277 -0.3327 -0.3935
C 1.5962 1.8739 -0.1957
H 1.1984 0.4211 -1.8766
H 3.4814 4.0480 1.2244
C -2.7573 -2.4767 -0.0283
O 2.0159 2.7727 0.7012
H 3.2160 3.9293 -0.5371
H -3.2491 -2.0832 0.8635

COC(=O)/C=C(/O)CC(F)F, C6H8F2O3:

Harmonic vibrations (cm^-1): 44, 62, 81, 113, 144, 159, 188, 237, 304, 341, 370, 426, 442, 507, 527, 578, 643, 754, 766, 844, 895, 926, 970, 1058, 1072, 1113, 1150, 1186, 1191, 1219, 1223, 1254, 1323, 1360, 1403, 1427, 1450, 1473, 1487, 1496, 1509, 1697, 1762, 3066, 3091, 3141, 3148, 3163, 3181, 3189, 3806
Zero-point energy: 376.6 kJ/mol
Entropy at 298.15 K (vibrations below 60 cm^-1 counted as 60): 445.4 J/(mol K)
Rotational constants (GHz): 1.730, 0.624, 0.502

19
COC(=O)/C=C(/O)CC(F)F C6H8F2O3
H -2.7527 -0.4512 -2.3401
O -1.1441 0.5994 -0.6118
F 0.4000 2.7767 2.2160
H -1.5018 0.4738 -3.1850
C 0.4813 -1.0869 -0.1206
O -0.8061 -1.1065 -2.0326
F 2.2291 1.7709 1.5687
H 0.6436 2.0264 0.3891
H -0.7849 0.5281 1.7475
C -0.5605 -0.4227 -0.9004
H -1.8934 -1.1831 -3.7242
O 1.8126 -1.3208 1.8123
C 0.2914 0.4683 1.8789
H 0.5379 0.3385 2.9308
C -1.8071 -0.5208 -2.8709
H 2.1797 -2.0352 1.2827
H 0.9486 -1.9512 -0.5726
C 0.8766 1.7836 1.4219
C 0.8497 -0.6874 1.1104

COC(=O)/C=C(\O)CC(F)F, C6H8F2O3:

Harmonic vibrations (cm^-1): 34, 56, 88, 104, 146, 172, 202, 242, 294, 348, 387, 425, 464, 557, 582, 688, 755, 778, 819, 882, 904, 946, 969, 1052, 1082, 1115, 1149, 1181, 1186, 1224, 1244, 1290, 1327, 1407, 1429, 1437, 1453, 1469, 1494, 1498, 1508, 1696, 1718, 3069, 3074, 3123, 3146, 3153, 3186, 3249, 3364
Zero-point energy: 377.8 kJ/mol
Entropy at 298.15 K (vibrations below 60 cm^-1 counted as 60): 441.0 J/(mol K)
Rotational constants (GHz): 3.082, 0.436, 0.416

19
COC(=O)/C=C(\O)CC(F)F C6H8F2O3
C -0.4660 0.2401 0.3908
C 2.8376 1.4951 0.1778
C 1.8189 0.9429 1.1459
H 0.7633 -1.5880 -0.4833
O -2.6040 -0.3732 -0.2904
F 2.2242 2.2971 -0.7306
H 1.2926 1.7774 1.6031
C -1.3156 -0.7163 -0.2914
H -3.1833 -1.3862 -2.0084
O -0.9106 -1.7439 -0.8235
C -3.4718 -1.2926 -0.9653
H -3.4265 -2.2694 -0.4919
H -4.4642 -0.8677 -0.8771
H -0.9021 1.1247 0.8215
O 1.4689 -1.0496 -0.0563
H 3.3892 0.7304 -0.3636
C 0.8645 0.0177 0.4683
H 2.3603 0.3942 1.9168
F 3.7244 2.2674 0.8576